# Electron affinities of radicals, computed (isolated molecules, 298.15 K, ±1.9 kJ/mol)

| radical | anion | electron affinity (kJ/mol) |
| --- | --- | --- |
| [CH2]C(=O)n1cnnn1 | [CH2-]C(=O)n1cnnn1 | 288.2 |
| [NH]C1CCC(NO)C1 | [NH-]C1CCC(NO)C1 | 92.0 |
| NC1CCC([N]O)C1 | NC1CCC([N-]O)C1 | 41.8 |
| NC1CCC(N[O])C1 | NC1CCC(N[O-])C1 | 62.1 |
| N#C[C]1CN1C1CCC1 | N#C[C-]1CN1C1CCC1 | 171.7 |
| [NH]CC(Cl)CF | [NH-]CC(Cl)CF | 140.2 |
| [O]CC1C=N1 | [O-]CC1C=N1 | 194.0 |
| [CH2]C(=O)CC(N)C#N | [CH2-]C(=O)CC(N)C#N | 241.3 |
| CC(=O)[CH]C(N)C#N | CC(=O)[CH-]C(N)C#N | 253.7 |
| CC(=O)C[C](N)C#N | CC(=O)C[C-](N)C#N | 118.8 |
| CC(=O)CC([NH])C#N | CC(=O)CC([NH-])C#N | 196.4 |